## Computed bond lengths and angles (gas phase, atoms numbered as in the SMILES, hydrogens last)

### O=C(/C=C\C(F)(F)F)CB(O)O

bond: length (Å)
O1=C2: 1.221
C2-C3: 1.496
C3=C4: 1.333
C4-C5: 1.498
C5-F6: 1.336
C5-F7: 1.340
C5-F8: 1.336
C2-C9: 1.498
C9-B10: 1.591
B10-O11: 1.359
B10-O12: 1.354

angle: value (degrees)
O1-C2-C3: 116.7
O1-C2-C9: 121.6
C3-C2-C9: 121.5
C2-C3-C4: 129.3
C3-C4-C5: 126.8
C4-C5-F6: 113.0
C4-C5-F7: 112.0
C4-C5-F8: 109.8
F6-C5-F7: 107.4
F6-C5-F8: 107.3
F7-C5-F8: 107.0
C2-C9-B10: 112.7
C9-B10-O11: 117.3
C9-B10-O12: 122.4

### O=C(/C=C\C(F)(F)F)C[N+](=O)[O-]

bond: length (Å)
O1=C2: 1.204
C2-C3: 1.500
C3=C4: 1.329
C4-C5: 1.493
C5-F6: 1.335
C5-F7: 1.340
C5-F8: 1.334
C2-C9: 1.526
C9-N10: 1.486
N10=O11: 1.218
N10-O12: 1.224

angle: value (degrees)
O1-C2-C3: 121.1
O1-C2-C9: 118.9
C3-C2-C9: 119.9
C2-C3-C4: 127.3
C3-C4-C5: 125.5
C4-C5-F6: 110.8
C4-C5-F7: 112.5
C4-C5-F8: 111.2
F6-C5-F7: 107.3
F6-C5-F8: 107.3
F7-C5-F8: 107.5
C2-C9-N10: 111.4
C9-N10-O11: 118.4
C9-N10-O12: 115.7

### O=C(/C=C/C(F)(F)F)Cc1ccc(Cl)cc1

bond: length (Å)
O1=C2: 1.212
C2-C3: 1.494
C3=C4: 1.330
C4-C5: 1.492
C5-F6: 1.338
C5-F7: 1.338
C5-F8: 1.334
C2-C9: 1.514
C9-C10: 1.509
C10:C11: 1.396
C11:C12: 1.388
C12:C13: 1.390
C13-Cl14: 1.729
C13:C15: 1.387
C15:C16: 1.391
C16:C10: 1.392

angle: value (degrees)
O1-C2-C3: 121.7
O1-C2-C9: 122.3
C3-C2-C9: 115.9
C2-C3-C4: 120.3
C3-C4-C5: 122.9
C4-C5-F6: 110.8
C4-C5-F7: 110.9
C4-C5-F8: 112.8
F6-C5-F7: 107.1
F6-C5-F8: 107.5
F7-C5-F8: 107.5
C2-C9-C10: 109.9
C9-C10-C11: 119.7
C9-C10-C16: 121.5